# Computed enthalpies of isomers (isolated molecules, 298.15 K, ±0.01 eV)

## C10H23N3O3S

isomer: relative enthalpy (eV)
- CC[C@@H]1C[C@@H](N)[C@@H](CNO)[C@H](N)[C@@H]1S(C)(=O)=O: 0.073
- CC[C@@H]1C[C@@H](N)[C@@H](CNO)[C@H](N)[C@H]1S(C)(=O)=O: 0.034
- CC[C@@H]1C[C@@H](N)[C@@H](CNO)[C@@H](N)[C@H]1S(C)(=O)=O: 0.022
- CC[C@@H]1C[C@@H](N)[C@H](CNO)[C@@H](N)[C@@H]1S(C)(=O)=O: 0.000

## C8H13N5O3

- CC(=O)N[C@@H]1C[C@@H]([C@](C)(O)c2nnno2)N1: 0.127
- CC(=O)N[C@@H]1C[C@@H]([C@@](C)(O)c2nnno2)N1: 0.126
- CC(=O)N[C@@H]1C[C@H]([C@@](C)(O)c2nnno2)N1: 0.046
- CC(=O)N[C@@H]1C[C@H]([C@](C)(O)c2nnno2)N1: 0.000

## C4H11N3O2

- N[C@@H]1COCN[C@@H]1NO: 0.042
- N[C@@H]1COCN[C@H]1NO: 0.000

## C7H11NO3

- COC(=O)CC(=O)/C=C\CN: 0.102
- COC(=O)CC(=O)/C=C/CN: 0.000